**Proton affinities (calculated, isolated molecules, 298.15 K, from a machine-learned potential, ±2 kJ/mol)**

CN(C)c1ccc(OS(C)(=O)=O)cc1

| ion formed | atom | proton affinity (kJ/mol) |
| --- | --- | --- |
| C[NH+](C)c1ccc(OS(C)(=O)=O)cc1 | N | 932.4 |
| CN(C)c1ccc(OS(C)(=O)=[OH+])cc1 | O | 822.6 |
| CN(C)c1ccc([OH+]S(C)(=O)=O)cc1 | O | 769.8 |

N#Cc1ccc(C(N)=O)cn1

| ion formed | atom | proton affinity (kJ/mol) |
| --- | --- | --- |
| N#Cc1ccc(C(N)=O)c[nH+]1 | N | 865.4 |
| N#Cc1ccc(C(N)=[OH+])cn1 | O | 829.0 |
| [NH+]#Cc1ccc(C(N)=O)cn1 | N | 790.6 |